**Electron affinities of radicals (computed, gas phase, 298.15 K, machine-learned potential, ±0.6 kcal/mol)**

radical                          anion                             electron affinity (kcal/mol)
[CH2]C(=O)Nc1cc(CC)cc(C#N)n1     [CH2-]C(=O)Nc1cc(CC)cc(C#N)n1     55.0
[CH2]S(=O)(=O)c1cc(CC)cc(Br)n1   [CH2-]S(=O)(=O)c1cc(CC)cc(Br)n1   59.1
[CH2]S(=O)(=O)c1cc(CC)cc(C#N)n1  [CH2-]S(=O)(=O)c1cc(CC)cc(C#N)n1  62.7
CCc1cc(C(C)C)cc(C([NH])=O)n1     CCc1cc(C(C)C)cc(C([NH-])=O)n1     66.7
CCc1cc(C#N)nc([N]C(C)=O)c1       CCc1cc(C#N)nc([N-]C(C)=O)c1       78.8